Tautomers, calculated (gas phase, 298.15 K, machine-learned potential, ±0.5 kcal/mol):

| tautomer A | tautomer B | ΔH (A to B) (kcal/mol) | ΔG (A to B) (kcal/mol) |
| --- | --- | --- | --- |
| CC(=O)NCC(=O)CCO | CC(=O)NC=C(O)CCO | 7.6 | 8.1 |
| CC(=O)NCC(=O)CCO | CC(O)=NCC(=O)CCO | 12.5 | 14.8 |
| CC(=O)NCC(=O)CCO | CC(O)=NC=C(O)CCO | 17.2 | 18.2 |
| CC(=O)NCC(=O)CCO | C=C(O)NC=C(O)CCO | 34.1 | 35.6 |
| C=Cc1ccc([SiH3])[nH]1 | CC=C1C=CC([SiH3])=N1 | 11.6 | 11.6 |